Conformers, calculated (gas phase, atoms numbered as in the SMILES, hydrogens last, ±0.4 kJ/mol)

CNC1(OC[C@]2(OC(F)(F)F)CCCC[C@H]2F)CCCCC1:

conformer	shape	relative energy (kJ/mol)
1	C1-N2-C3-O4 -52°; N2-C3-O4-C5 -58°; C3-O4-C5-C6 174°; O4-C5-C6-O7 -176°; C5-C6-O7-C8 -48°	0.00
2	C1-N2-C3-O4 101°; N2-C3-O4-C5 -47°; C3-O4-C5-C6 176°; O4-C5-C6-O7 84°; C5-C6-O7-C8 -52°; N2 on C3 axial; O4 on C3 equatorial; C5 on C6 axial; O7 on C6 equatorial; F17 on C16 axial	0.92
3	C1-N2-C3-O4 70°; N2-C3-O4-C5 59°; C3-O4-C5-C6 -179°; O4-C5-C6-O7 173°; C5-C6-O7-C8 66°	4.36
4	C1-N2-C3-O4 71°; N2-C3-O4-C5 59°; C3-O4-C5-C6 -177°; O4-C5-C6-O7 173°; C5-C6-O7-C8 67°	8.22

CN(C)[C@]1(CCO)CCC[C@@H]1NN:

conformer	shape	relative energy (kJ/mol)
1	C1-N2-C4-C5 -174°; N2-C4-C5-C6 65°; C4-C5-C6-O7 -57°; C5-C6-O7-H24 28°; C10-C11-N12-N13 77°; hydrogen bond O7-H···N2 1.87 Å	0.00
2	C1-N2-C4-C5 83°; N2-C4-C5-C6 -59°; C4-C5-C6-O7 -168°; C5-C6-O7-H24 -178°; C10-C11-N12-N13 78°; hydrogen bond N12-H···N2 2.21 Å	11.02
3	C1-N2-C4-C5 156°; N2-C4-C5-C6 -59°; C4-C5-C6-O7 65°; C5-C6-O7-H24 -42°; C10-C11-N12-N13 -40°; hydrogen bond O7-H···N2 1.90 Å	12.02
4	C1-N2-C4-C5 172°; N2-C4-C5-C6 54°; C4-C5-C6-O7 72°; C5-C6-O7-H24 -67°; C10-C11-N12-N13 47°	13.71
5	C1-N2-C4-C5 82°; N2-C4-C5-C6 -58°; C4-C5-C6-O7 -166°; C5-C6-O7-H24 -176°; C10-C11-N12-N13 89°; hydrogen bond N12-H···N2 2.17 Å	20.64

C[Si](C)(C)CC(=O)O/N=C\c1ccc(N)cc1:

conformer	shape	relative energy (kJ/mol)
1	C1-Si2-C5-C6 -54°; Si2-C5-C6-O7 -85°; C5-C6-O8-N9 5°; C6-O8-N9-C10 -178°; N9-C10-C11-C12 180°	0.00
2	C1-Si2-C5-C6 -52°; Si2-C5-C6-O7 -85°; C5-C6-O8-N9 2°; C6-O8-N9-C10 -179°; N9-C10-C11-C12 179°	0.05
3	C1-Si2-C5-C6 -175°; Si2-C5-C6-O7 -84°; C5-C6-O8-N9 -175°; C6-O8-N9-C10 177°; N9-C10-C11-C12 180°	3.86
4	C1-Si2-C5-C6 -65°; Si2-C5-C6-O7 84°; C5-C6-O8-N9 175°; C6-O8-N9-C10 -176°; N9-C10-C11-C12 -180°	3.92
5	C1-Si2-C5-C6 -65°; Si2-C5-C6-O7 -90°; C5-C6-O8-N9 -176°; C6-O8-N9-C10 170°; N9-C10-C11-C12 13°	4.15